Isomers (calculated, gas phase, 298.15 K)

C13H23N5O4 (±4 kJ/mol)

isomer: relative enthalpy (kJ/mol)
- CCO[C@H](C[C@@H]1C[C@H](O)CCN(C(N)=O)C1)c1nonc1N: 0
- CN(C)[C@]1([N+](=O)[O-])[C@H](C(=O)[C@@H]2CCCN2)O[C@H]2CN[C@]21CN: 337

C4H3FO2 (±1.4 kJ/mol)

- Oc1cc(F)co1: 0
- O=C(O)C=C=CF: 49
- O=C(O)C1=C[C@H]1F: 87

C9H18O (±0.8 kJ/mol)

- CC(C)[C@H]1CCC[C@@H](C)O1: 0
- CC(C)[C@H]1CCC[C@H](C)O1: 14

C8H15N (±0.8 kJ/mol)

- C=CC[C@H]1CC[C@@H]1CN: 0
- C=CC[C@H]1CC[C@H]1CN: 5

C7H12O2S (±0.8 kJ/mol)

- O=C1CC[C@H](CO)C[C@@H]1S: 0
- O=C1CC[C@H](CO)C[C@H]1S: 1

C17H22N4O2 (±1.4 kJ/mol)

- CC(C)[C@H]1COC[C@@H]1C(=O)c1cncnc1CCn1cccn1: 0
- CC(C)[C@H]1COC[C@H]1C(=O)c1cncnc1CCn1cccn1: 2